## Electron affinities of radicals, calculated (isolated molecules, 298.15 K, ±0.5 kcal/mol)

radical: anion | electron affinity (kcal/mol)
[O]Oc1cccc(CBr)c1: [O-]Oc1cccc(CBr)c1 | 50.8
[O]CCCc1cncnn1: [O-]CCCc1cncnn1 | 58.7
N#C[CH]C(=O)C=CCCl: N#C[CH-]C(=O)C=CCCl | 73.7
C=Cc1ccc(OP([O])(=O)O)o1: C=Cc1ccc(OP(=O)([O-])O)o1 | 85.2
O=Cc1[nH]nnc1S(=O)(=O)[N]C12CCCCC1CCS2: O=Cc1[nH]nnc1S(=O)(=O)[N-]C12CCCCC1CCS2 | 85.4
O=CC1=C(S(=O)(=O)NC23CCCCC2CCS3)N=N[N]1: O=Cc1[n-]nnc1S(=O)(=O)NC12CCCCC1CCS2 | 110.4